Acidities, computed (isolated molecules, 298.15 K, ±2 kJ/mol)

C#Cc1nc(C(C)=O)c[nH]1

| ion formed | atom | deprotonation enthalpy (kJ/mol) |
| --- | --- | --- |
| C#Cc1nc(C(C)=O)c[n-]1 | N | 1383.4 |
| [C-]#Cc1nc(C(C)=O)c[nH]1 | C | 1503.8 |
| C#Cc1nc(C([CH2-])=O)c[nH]1 | C | 1530.5 |

C#Cc1nc(C(C)C)c[nH]1

| ion formed | atom | deprotonation enthalpy (kJ/mol) |
| --- | --- | --- |
| C#Cc1nc(C(C)C)c[n-]1 | N | 1429.9 |
| [C-]#Cc1nc(C(C)C)c[nH]1 | C | 1532.5 |

C#Cc1nc(C(F)(F)F)c[nH]1

| ion formed | atom | deprotonation enthalpy (kJ/mol) |
| --- | --- | --- |
| C#Cc1nc(C(F)(F)F)c[n-]1 | N | 1376.3 |
| [C-]#Cc1nc(C(F)(F)F)c[nH]1 | C | 1499.1 |

C#Cc1nc(C(N)=O)c[nH]1

| ion formed | atom | deprotonation enthalpy (kJ/mol) |
| --- | --- | --- |
| C#Cc1nc(C(N)=O)c[n-]1 | N | 1388.0 |
| [C-]#Cc1nc(C(N)=O)c[nH]1 | C | 1502.9 |
| C#Cc1nc(C([NH-])=O)c[nH]1 | N | 1520.7 |